Calculated conformers (isolated molecules, atoms numbered as in the SMILES, hydrogens last, ±0.4 kJ/mol)

C#C[C@@]12O[C@@H]3C[C@H](F)CC[C@H]3[C@H]1CC[C@H](NCC=O)[C@@H]2C

| conformer | shape | relative energy (kJ/mol) |
| --- | --- | --- |
| 1 | C14-C15-N16-C17 166°; C15-N16-C17-C18 -153°; N16-C17-C18-O19 11°; C2 on C3 axial; O4 on C3 equatorial; C11 on C12 equatorial; N16 on C15 equatorial; C21 on C20 axial; O4 on C5 equatorial; F8 on C7 equatorial; C12 on C11 equatorial | 0.0 |
| 2 | C14-C15-N16-C17 170°; C15-N16-C17-C18 154°; N16-C17-C18-O19 -13°; C2 on C3 axial; O4 on C3 equatorial; C11 on C12 equatorial; N16 on C15 equatorial; C21 on C20 axial; O4 on C5 equatorial; F8 on C7 equatorial; C12 on C11 equatorial | 0.7 |
| 3 | C14-C15-N16-C17 70°; C15-N16-C17-C18 151°; N16-C17-C18-O19 -11°; C2 on C3 axial; O4 on C3 equatorial; C11 on C12 equatorial; N16 on C15 equatorial; C21 on C20 axial; O4 on C5 equatorial; F8 on C7 equatorial; C12 on C11 equatorial | 3.1 |
| 4 | C14-C15-N16-C17 63°; C15-N16-C17-C18 -97°; N16-C17-C18-O19 -5°; C2 on C3 axial; O4 on C3 equatorial; C11 on C12 equatorial; N16 on C15 equatorial; C21 on C20 axial; O4 on C5 equatorial; F8 on C7 equatorial; C12 on C11 equatorial | 3.4 |
| 5 | C14-C15-N16-C17 170°; C15-N16-C17-C18 -73°; N16-C17-C18-O19 148°; C2 on C3 axial; O4 on C3 equatorial; C11 on C12 equatorial; N16 on C15 equatorial; C21 on C20 axial; O4 on C5 equatorial; F8 on C7 equatorial; C12 on C11 equatorial | 3.6 |

C#C[C@@]12O[C@H]3C[C@@H](F)CC[C@@H]3[C@H]1CC[C@H](NCC=O)[C@@H]2C

| conformer | shape | relative energy (kJ/mol) |
| --- | --- | --- |
| 1 | C14-C15-N16-C17 158°; C15-N16-C17-C18 -75°; N16-C17-C18-O19 -7°; C2 on C3 axial; O4 on C3 equatorial; C11 on C12 equatorial; N16 on C15 equatorial; C21 on C20 axial; O4 on C5 equatorial; F8 on C7 equatorial; C12 on C11 equatorial | 0.0 |
| 2 | C14-C15-N16-C17 172°; C15-N16-C17-C18 159°; N16-C17-C18-O19 -13°; C2 on C3 axial; O4 on C3 equatorial; C11 on C12 equatorial; N16 on C15 equatorial; C21 on C20 axial; O4 on C5 equatorial; F8 on C7 equatorial; C12 on C11 equatorial | 0.2 |
| 3 | C14-C15-N16-C17 171°; C15-N16-C17-C18 -73°; N16-C17-C18-O19 149°; C2 on C3 axial; O4 on C3 equatorial; C11 on C12 equatorial; N16 on C15 equatorial; C21 on C20 axial; O4 on C5 equatorial; F8 on C7 equatorial; C12 on C11 equatorial | 3.6 |
| 4 | C14-C15-N16-C17 82°; C15-N16-C17-C18 76°; N16-C17-C18-O19 6°; C2 on C3 axial; O4 on C3 equatorial; C11 on C12 equatorial; N16 on C15 equatorial; C21 on C20 axial; O4 on C5 equatorial; F8 on C7 equatorial; C12 on C11 equatorial | 3.8 |
| 5 | C14-C15-N16-C17 73°; C15-N16-C17-C18 75°; N16-C17-C18-O19 -148°; C2 on C3 axial; O4 on C3 equatorial; C11 on C12 equatorial; N16 on C15 equatorial; C21 on C20 axial; O4 on C5 equatorial; F8 on C7 equatorial; C12 on C11 equatorial | 4.8 |

CC(C)N(C(=O)c1cnsn1)c1ccon1

| conformer | shape | relative energy (kJ/mol) |
| --- | --- | --- |
| 1 | C1-C2-N4-C5 59°; C2-N4-C5-O6 3°; N4-C5-C7-C8 -155°; C2-N4-C12-C13 67° | 0.0 |
| 2 | C1-C2-N4-C5 118°; C2-N4-C5-O6 161°; N4-C5-C7-C8 149°; C2-N4-C12-C13 178° | 1.8 |
| 3 | C1-C2-N4-C5 56°; C2-N4-C5-O6 9°; N4-C5-C7-C8 -151°; C2-N4-C12-C13 -131° | 3.8 |
| 4 | C1-C2-N4-C5 140°; C2-N4-C5-O6 -4°; N4-C5-C7-C8 -68°; C2-N4-C12-C13 123° | 4.1 |
| 5 | C1-C2-N4-C5 -100°; C2-N4-C5-O6 -159°; N4-C5-C7-C8 -139°; C2-N4-C12-C13 -177° | 9.3 |

N#CC(=O)CCC(=O)CCl

| conformer | shape | relative energy (kJ/mol) |
| --- | --- | --- |
| 1 | C2-C3-C5-C6 178°; C3-C5-C6-C7 -66°; C5-C6-C7-O8 -21°; C6-C7-C9-Cl10 38° | 0.0 |
| 2 | C2-C3-C5-C6 -24°; C3-C5-C6-C7 -57°; C5-C6-C7-O8 -5°; C6-C7-C9-Cl10 34° | 5.7 |
| 3 | C2-C3-C5-C6 -179°; C3-C5-C6-C7 -175°; C5-C6-C7-O8 8°; C6-C7-C9-Cl10 64° | 8.1 |

O=C(CCl)OCS

| conformer | shape | relative energy (kJ/mol) |
| --- | --- | --- |
| 1 | O1-C2-C3-Cl4 13°; O1-C2-O5-C6 2°; C2-O5-C6-S7 77°; O5-C6-S7-H12 -80° | 0.0 |
| 2 | O1-C2-C3-Cl4 -119°; O1-C2-O5-C6 1°; C2-O5-C6-S7 -78°; O5-C6-S7-H12 80° | 1.0 |
| 3 | O1-C2-C3-Cl4 3°; O1-C2-O5-C6 0°; C2-O5-C6-S7 176°; O5-C6-S7-H12 75° | 9.6 |
| 4 | O1-C2-C3-Cl4 -110°; O1-C2-O5-C6 4°; C2-O5-C6-S7 -178°; O5-C6-S7-H12 -74° | 10.2 |
| 5 | O1-C2-C3-Cl4 0°; O1-C2-O5-C6 0°; C2-O5-C6-S7 -180°; O5-C6-S7-H12 -180° | 21.0 |

FC(F)(F)O[C@@]12CCC[C@@H]1NCC2

| conformer | shape | relative energy (kJ/mol) |
| --- | --- | --- |
| 1 | F1-C2-O5-C6 -85°; C2-O5-C6-C7 45° | 0.0 |
| 2 | F1-C2-O5-C6 35°; C2-O5-C6-C7 55° | 3.0 |
| 3 | F1-C2-O5-C6 -86°; C2-O5-C6-C7 -85° | 3.5 |
| 4 | F1-C2-O5-C6 -79°; C2-O5-C6-C7 167° | 7.0 |
| 5 | F1-C2-O5-C6 157°; C2-O5-C6-C7 164° | 9.5 |